# Geometry, computed (gas phase, Å, at the energy minimum)

## c1cn(CC[C@H]2CCCc3[nH]ncc3[C@H]2COc2cnns2)nn1, C15H19N7OS

43
C15H19N7OS
H -0.9859 -0.1767 0.7817
H -0.0086 0.9878 -1.4549
H -2.2720 1.9178 -1.8685
O 0.9674 0.4863 1.9862
H 0.0960 -4.1425 -2.5285
C 1.1960 -2.4297 -1.9399
C -1.2640 -2.7761 -1.5640
C -1.7888 3.2883 1.9596
H -1.2815 -2.5502 0.5700
H -2.9631 0.7299 -0.7597
H 0.3366 -3.9977 -0.7989
H -2.0120 -3.5706 -1.5376
C -0.6384 -0.6344 -0.1489
N -1.7835 2.1553 0.1323
N -0.6635 3.5835 1.2613
C -2.0608 1.2896 -1.0044
N 2.4698 3.5126 3.6796
N 2.0275 -2.4402 -3.0059
C -0.8858 0.3652 -1.2846
H 3.1829 0.1457 -1.6759
H 2.0574 -3.1141 -3.7488
C 0.8614 -0.9090 0.0707
H -3.4544 1.8764 1.4205
H 2.6262 0.0780 0.8272
H 0.2204 1.3637 4.5018
H -2.5209 -1.6495 -0.2646
H -1.0751 -0.1512 -2.2257
C 1.4275 1.5263 2.6891
S 2.6212 2.6492 2.2238
C -1.4624 -1.9226 -0.3079
N 2.9065 -1.4233 -3.0126
C 2.6148 -0.7397 -1.9093
C 1.5597 0.2817 0.6992
C 0.1142 -3.4265 -1.7048
C -2.5171 2.3707 1.2440
H 0.9371 -1.7245 0.7991
H -1.9952 3.7409 2.9119
H -1.4716 -2.1912 -2.4622
C 1.5497 -1.3256 -1.1922
N 1.5816 2.9827 4.4441
N -0.6644 2.8922 0.1529
C 0.9801 1.8787 3.9389
H 1.4351 1.1924 0.1060

Rotational constants (GHz): 0.369, 0.160, 0.131

## c1cn(CC[C@H]2CCCc3[nH]ncc3[C@@H]2COc2cnns2)nn1, C15H19N7OS

43
C15H19N7OS
C 1.5213 -1.3206 -1.4044
H -1.4916 -1.5115 -1.5620
N -0.9488 1.3887 -4.3107
C 2.4024 -0.0756 -1.5629
H -1.0320 -2.4821 0.5870
O -1.2061 1.1868 0.3306
H 1.1567 -1.6448 -2.3816
N -2.1687 3.5030 2.8529
H 2.2678 2.0236 -2.0802
H -2.4430 0.0599 -3.7328
H 0.5831 -0.3889 0.2836
C -0.6868 0.2717 -2.3475
H 3.0340 -0.2059 -2.4433
H 2.1537 -2.1312 -1.0334
H 2.5268 -0.7190 2.8445
C -0.9519 -0.6356 -1.1835
C 1.4682 -0.6755 3.0227
N 0.2071 1.7236 -3.7100
C -1.4925 0.5028 -3.4830
H 1.9284 -2.5883 1.2885
H 0.8057 2.4003 -4.1462
S -3.3519 1.5084 1.9906
C 0.8648 -2.6263 1.5217
C 0.3217 -1.1423 -0.4646
H -2.1051 -0.6342 0.6645
C 1.6200 1.2412 -1.6822
C -1.8400 1.8659 1.2909
H 0.6533 -3.5776 2.0072
N -0.6156 -0.2463 3.6410
H -0.4114 3.4734 1.6745
N -3.2626 2.8502 3.0296
C 0.0113 -2.4473 0.2751
H -2.8132 0.3434 -0.6529
H 0.1758 -3.2985 -0.3902
N -0.6524 -1.2812 2.8448
H 1.3005 1.5703 -0.6925
H 0.9421 0.9968 4.3851
C 0.4089 1.0887 -2.5331
H 3.0730 0.0067 -0.7044
C -1.8819 0.0289 -0.1757
C 0.6739 0.1551 3.7739
N 0.6054 -1.5526 2.4693
C -1.3503 2.9962 1.8990

Rotational constants (GHz): 0.297, 0.202, 0.146